Proton affinities (computed, gas phase, 298.15 K, ±3 kJ/mol)

CC(=O)C1c2nnc([Si](C)(C)CCN)nc2CCC1(C)C(=O)O

ion formed: atom, proton affinity (kJ/mol)
CC(=O)C1c2n[nH+]c([Si](C)(C)CCN)nc2CCC1(C)C(=O)O: N, 1023
CC(=O)C1c2nnc([Si](C)(C)CC[NH3+])nc2CCC1(C)C(=O)O: N, 1001
CC(=O)C1c2nnc([Si](C)(C)CCN)[nH+]c2CCC1(C)C(=O)O: N, 997
CC(=O)C1c2[nH+]nc([Si](C)(C)CCN)nc2CCC1(C)C(=O)O: N, 957
CC(=[OH+])C1c2nnc([Si](C)(C)CCN)nc2CCC1(C)C(=O)O: O, 878

CC(=O)C=Cn1ncc(OC(F)(F)F)c1C

CC(=O)C=Cn1[nH+]cc(OC(F)(F)F)c1C: N, 921
CC(=O)C=Cn1ncc([OH+]C(F)(F)F)c1C: O, 672

CC(=O)CC(=O)NCOc1nnsn1

CC(=O)CC(=O)NCOc1nsn[nH+]1: N, 911
CC(=O)CC(=[OH+])NCOc1nnsn1: O, 897
CC(=O)CC(=O)NCOc1n[nH+]sn1: N, 840

CC(=O)CC(C)(CC(C)(C)C)c1nccc(OCCNC(C)=O)n1

CC(=O)CC(C)(CC(C)(C)C)c1nc(OCCNC(C)=O)cc[nH+]1: N, 1001
CC(=O)CC(C)(CC(C)(C)C)c1nccc(OCCNC(C)=O)[nH+]1: N, 996
CC(=O)CC(C)(CC(C)(C)C)c1nccc(OCCNC(C)=[OH+])n1: O, 946

CC(=O)CC1CCC1NN

CC(=O)CC1CCC1[NH2+]N: N, 974
CC(=O)CC1CCC1N[NH3+]: N, 965